Bonds broken and formed (calculated, gas phase, 298.15 K, bond dissociation enthalpies in kJ/mol, machine-learned potential, ±2 kJ/mol)

CSc1ccnc(C(C)=O)n1 + hydrogen chloride, Cl -> CSc1ccnc(Cl)n1 + acetaldehyde, CC=O: ΔH 50.2 kJ/mol
  broken: C-C in CSc1ccnc(C(C)=O)n1 383.0, Cl-H in hydrogen chloride, Cl 431.1
  formed: C-Cl in CSc1ccnc(Cl)n1 391.0, C-H in acetaldehyde, CC=O 372.9